Bond strengths (calculated, isolated molecules, 298.15 K, some bonds left out, from a machine-learned potential, ±2 kJ/mol)

CC(=O)NNC(=O)O:

| bond | radicals formed | bond dissociation enthalpy (kJ/mol) |
| --- | --- | --- |
| C-O | CC(=O)NN[C]=O + hydroxyl radical, [OH] | 457.4 |
| C-H | [CH2]C(=O)NNC(=O)O + hydrogen atom, [H] | 410.6 |
| C-C | methyl radical, [CH3] + O=[C]NNC(=O)O | 376.4 |
| N-H | CC(=O)[N]NC(=O)O + hydrogen atom, [H] | 355.9 |
| N-H | CC(=O)N[N]C(=O)O + hydrogen atom, [H] | 346.7 |
| N-N | CC([NH])=O + [NH]C(=O)O | 340.3 |
| C-N | CC(=O)N[NH] + O=[C]O | 330.3 |
| C-N | acetyl radical, C[C]=O + [NH]NC(=O)O | 314.9 |

CCC(=O)N(C)CC:

| bond | radicals formed | bond dissociation enthalpy (kJ/mol) |
| --- | --- | --- |
| C-H | [CH2]CN(C)C(=O)CC + hydrogen atom, [H] | 427.5 |
| C-H | [CH2]CC(=O)N(C)CC + hydrogen atom, [H] | 425.4 |
| C-H | C[CH]C(=O)N(C)CC + hydrogen atom, [H] | 394.1 |
| C-H | C[CH]N(C)C(=O)CC + hydrogen atom, [H] | 386.5 |
| C-H | [CH2]N(CC)C(=O)CC + hydrogen atom, [H] | 381.7 |
| C-N | CC[C]=O + CC[N]C | 375.6 |
| C-N | CCC(=O)[N]C + ethyl radical, [CH2]C | 372.0 |
| C-N | CC[N]C(=O)CC + methyl radical, [CH3] | 367.6 |
| C-C | methyl radical, [CH3] + [CH2]C(=O)N(C)CC | 363.2 |
| C-C | ethyl radical, [CH2]C + CCN(C)[C]=O | 355.0 |
| C-C | [CH2]N(C)C(=O)CC + methyl radical, [CH3] | 340.5 |

Oc1cc2cccc(S)c2[nH]1:

| bond | radicals formed | bond dissociation enthalpy (kJ/mol) |
| --- | --- | --- |
| C-H | Oc1[c]c2cccc(S)c2[nH]1 + hydrogen atom, [H] | 504.6 |
| C-O | hydroxyl radical, [OH] + Sc1cccc2c[c][nH]c12 | 490.8 |
| C-H | Oc1cc2cc[c]c(S)c2[nH]1 + hydrogen atom, [H] | 477.2 |
| C-H | Oc1cc2[c]ccc(S)c2[nH]1 + hydrogen atom, [H] | 473.8 |
| C-H | Oc1cc2c[c]cc(S)c2[nH]1 + hydrogen atom, [H] | 472.5 |
| C-S | Oc1cc2ccc[c]c2[nH]1 + sulfanyl radical, [SH] | 377.8 |
| N-H | OC1=Cc2cccc(S)c2[N]1 + hydrogen atom, [H] | 352.9 |
| S-H | Oc1cc2cccc([S])c2[nH]1 + hydrogen atom, [H] | 319.7 |
| O-H | [O]c1cc2cccc(S)c2[nH]1 + hydrogen atom, [H] | 294.2 |

CCPCc1cccs1:

| bond | radicals formed | bond dissociation enthalpy (kJ/mol) |
| --- | --- | --- |
| C-H | CCPCc1cc[c]s1 + hydrogen atom, [H] | 492.7 |
| C-H | CCPCc1[c]ccs1 + hydrogen atom, [H] | 482.9 |
| C-H | CCPCc1c[c]cs1 + hydrogen atom, [H] | 480.4 |
| C-C | [CH2]PCC + [c]1cccs1 | 433.8 |
| C-H | [CH2]CPCc1cccs1 + hydrogen atom, [H] | 415.6 |
| C-H | C[CH]PCc1cccs1 + hydrogen atom, [H] | 400.6 |
| C-C | methyl radical, [CH3] + [CH2]PCc1cccs1 | 356.3 |
| C-H | CCP[CH]c1cccs1 + hydrogen atom, [H] | 350.1 |
| P-H | CC[P]Cc1cccs1 + hydrogen atom, [H] | 337.9 |
| C-P | ethyl radical, [CH2]C + [PH]Cc1cccs1 | 302.1 |
| C-P | CC[PH] + [CH2]c1cccs1 | 243.9 |